# Tautomeric equilibria, calculated (isolated molecules, 298.15 K, machine-learned potential, ±3 kJ/mol)

tautomer A	tautomer B	ΔH (A to B) (kJ/mol)	ΔG (A to B) (kJ/mol)
C#Cc1ccnc(Cc2ccccc2)c1	C#CC1=CC(=Cc2ccccc2)NC=C1	70	69